Conformers of CC(=O)N[C@H](O)/C=C\C1CC1 (calculated, isolated molecules, atoms numbered as in the SMILES, hydrogens last, ±0.004 eV)

{"conformer": "1", "shape": "C1-C2-N4-C5 179°; C2-N4-C5-O6 -61°; N4-C5-O6-H17 63°; N4-C5-C7-C8 -72°; C7-C8-C9-C10 145°; hydrogen bond O6-H···O3 2.17 Å", "relative_energy_ev": 0.000}
{"conformer": "2", "shape": "C1-C2-N4-C5 175°; C2-N4-C5-O6 -59°; N4-C5-O6-H17 64°; N4-C5-C7-C8 -103°; C7-C8-C9-C10 44°; hydrogen bond O6-H···O3 2.17 Å", "relative_energy_ev": 0.100}
{"conformer": "3", "shape": "C1-C2-N4-C5 177°; C2-N4-C5-O6 -61°; N4-C5-O6-H17 63°; N4-C5-C7-C8 -80°; C7-C8-C9-C10 -143°; hydrogen bond O6-H···O3 2.19 Å", "relative_energy_ev": 0.104}
{"conformer": "4", "shape": "C1-C2-N4-C5 176°; C2-N4-C5-O6 -60°; N4-C5-O6-H17 63°; N4-C5-C7-C8 -76°; C7-C8-C9-C10 -142°; hydrogen bond O6-H···O3 2.17 Å", "relative_energy_ev": 0.104}